Calculated bond dissociation enthalpy by substituent (gas phase, 298.15 K, from a machine-learned potential, ±0.5 kcal/mol):

| substituent | molecule | product | bond dissociation enthalpy (kcal/mol) |
| --- | --- | --- | --- |
| methylthio | CSCNCC(C)(C)C | CSCN[CH]C(C)(C)C + [H] | 93.1 |
| methoxy | COCNCC(C)(C)C | COCN[CH]C(C)(C)C + [H] | 93.7 |
| benzyl | CC(C)(C)CNCCc1ccccc1 | CC(C)(C)[CH]NCCc1ccccc1 + [H] | 92.4 |
| hydroxymethyl | CC(C)(C)CNCCO | CC(C)(C)[CH]NCCO + [H] | 93.0 |
| trifluoromethyl | CC(C)(C)CNCC(F)(F)F | CC(C)(C)[CH]NCC(F)(F)F + [H] | 93.2 |
| carbamoyl | CC(C)(C)CNCC(N)=O | CC(C)(C)[CH]NCC(N)=O + [H] | 94.4 |
| bromo | CC(C)(C)CNCBr | CC(C)(C)[CH]NCBr + [H] | 94.2 |
| H | CNCC(C)(C)C | CN[CH]C(C)(C)C + [H] | 92.2 |
| mercapto | CC(C)(C)CNCS | CC(C)(C)[CH]NCS + [H] | 93.9 |
| vinyl | C=CCNCC(C)(C)C | C=CCN[CH]C(C)(C)C + [H] | 92.4 |
| chloro | CC(C)(C)CNCCl | CC(C)(C)[CH]NCCl + [H] | 94.4 |
| fluoro | CC(C)(C)CNCF | CC(C)(C)[CH]NCF + [H] | 94.4 |

| substituent | molecule | product | bond dissociation enthalpy (kcal/mol) |
| --- | --- | --- | --- |
| dimethylamino | COc1ccnc(N(C)C)c1 | COc1[c]c(N(C)C)ncc1 + [H] | 111.2 |
| benzyl | COc1ccnc(Cc2ccccc2)c1 | COc1[c]c(Cc2ccccc2)ncc1 + [H] | 112.9 |
| trifluoromethyl | COc1ccnc(C(F)(F)F)c1 | COc1[c]c(C(F)(F)F)ncc1 + [H] | 114.3 |
| mercapto | COc1ccnc(S)c1 | COc1[c]c(S)ncc1 + [H] | 113.6 |
| vinyl | C=Cc1cc(OC)ccn1 | C=Cc1[c]c(OC)ccn1 + [H] | 112.8 |
| amino | COc1ccnc(N)c1 | COc1[c]c(N)ncc1 + [H] | 113.1 |
| formyl | COc1ccnc(C=O)c1 | COc1[c]c(C=O)ncc1 + [H] | 115.2 |
| acetamido | COc1ccnc(NC(C)=O)c1 | COc1[c]c(NC(C)=O)ncc1 + [H] | 113.6 |
| bromo | COc1ccnc(Br)c1 | COc1[c]c(Br)ncc1 + [H] | 114.2 |
| hydroxymethyl | COc1ccnc(CO)c1 | COc1[c]c(CO)ncc1 + [H] | 113.4 |
| methoxy | COc1ccnc(OC)c1 | COc1[c]c(OC)ncc1 + [H] | 114.9 |
| hydroxy | COc1ccnc(O)c1 | COc1[c]c(O)ncc1 + [H] | 115.0 |

| substituent | molecule | product | bond dissociation enthalpy (kcal/mol) |
| --- | --- | --- | --- |
| hydroxy | O=C(O)C(CO)C(=O)O | O=[C]O + O=C(O)[CH]CO | 84.6 |
| trimethylsilyl | C[Si](C)(C)CC(C(=O)O)C(=O)O | C[Si](C)(C)C[CH]C(=O)O + O=[C]O | 78.2 |
| H | CC(C(=O)O)C(=O)O | C[CH]C(=O)O + O=[C]O | 81.6 |
| vinyl | C=CCC(C(=O)O)C(=O)O | C=CC[CH]C(=O)O + O=[C]O | 83.3 |
| phenyl | O=C(O)C(Cc1ccccc1)C(=O)O | O=[C]O + O=C(O)[CH]Cc1ccccc1 | 84.0 |
| cyanomethyl | N#CCCC(C(=O)O)C(=O)O | N#CCC[CH]C(=O)O + O=[C]O | 83.0 |
| tert-butyl | CC(C)(C)CC(C(=O)O)C(=O)O | CC(C)(C)C[CH]C(=O)O + O=[C]O | 81.0 |
| cyano | N#CCC(C(=O)O)C(=O)O | N#CC[CH]C(=O)O + O=[C]O | 83.2 |
| fluoro | O=C(O)C(CF)C(=O)O | O=[C]O + O=C(O)[CH]CF | 83.3 |